Conformers, computed (isolated molecules, atoms numbered as in the SMILES, hydrogens last, from a machine-learned potential, ±0.004 eV)

NCc1ccc(CO)s1:

conformer: shape | ΔE (eV)
1: H10-N1-C2-C3 62°; N1-C2-C3-C4 101°; C5-C6-C7-O8 122°; C6-C7-O8-H18 -51° | 0.000
2: H10-N1-C2-C3 176°; N1-C2-C3-C4 -24°; C5-C6-C7-O8 -120°; C6-C7-O8-H18 49° | 0.027
3: H10-N1-C2-C3 -66°; N1-C2-C3-C4 140°; C5-C6-C7-O8 -92°; C6-C7-O8-H18 -52° | 0.027
4: H10-N1-C2-C3 62°; N1-C2-C3-C4 104°; C5-C6-C7-O8 -10°; C6-C7-O8-H18 173° | 0.089
5: H10-N1-C2-C3 178°; N1-C2-C3-C4 140°; C5-C6-C7-O8 -2°; C6-C7-O8-H18 178° | 0.091

18
NCc1ccc(CO)s1 conformer 1, 0.000 eV
N -2.388 1.629 1.699
C -1.267 0.767 2.077
C -0.347 0.374 0.958
C 0.878 0.899 0.655
C 1.452 0.329 -0.516
C 0.656 -0.618 -1.095
C 0.936 -1.421 -2.322
O 0.917 -2.822 -2.090
S -0.799 -0.826 -0.194
H -2.980 1.150 1.033
H -2.034 2.448 1.222
H -0.676 1.290 2.828
H -1.677 -0.120 2.559
H 1.352 1.663 1.254
H 2.415 0.607 -0.921
H 0.180 -1.248 -3.086
H 1.900 -1.098 -2.725
H 1.484 -3.000 -1.336

18
NCc1ccc(CO)s1 conformer 2, 0.027 eV
N 1.058 -2.922 1.159
C 1.617 -1.591 0.952
C 0.576 -0.680 0.373
C -0.540 -1.016 -0.340
C -1.275 0.125 -0.771
C -0.716 1.308 -0.378
C -1.211 2.688 -0.655
O -0.284 3.480 -1.385
S 0.723 1.028 0.529
H 1.778 -3.553 1.482
H 0.346 -2.890 1.878
H 2.025 -1.133 1.860
H 2.446 -1.686 0.248
H -0.806 -2.040 -0.548
H -2.189 0.076 -1.346
H -1.391 3.237 0.267
H -2.164 2.604 -1.186
H 0.008 2.964 -2.139

18
NCc1ccc(CO)s1 conformer 3, 0.027 eV
N -2.085 -2.028 1.055
C -1.135 -2.217 -0.037
C -0.267 -1.010 -0.194
C 1.073 -0.963 -0.461
C 1.565 0.363 -0.604
C 0.592 1.309 -0.446
C 0.742 2.795 -0.432
O 0.926 3.326 0.876
S -0.933 0.575 -0.116
H -1.595 -1.962 1.938
H -2.714 -2.817 1.117
H -0.475 -3.084 0.080
H -1.714 -2.374 -0.948
H 1.681 -1.851 -0.553
H 2.598 0.613 -0.801
H 1.635 3.068 -0.989
H -0.116 3.268 -0.916
H 0.221 2.987 1.432

18
NCc1ccc(CO)s1 conformer 4, 0.089 eV
N 1.613 1.357 2.691
C 0.196 1.238 2.348
C -0.111 0.473 1.095
C -0.590 -0.799 0.974
C -0.705 -1.236 -0.378
C -0.307 -0.286 -1.270
C -0.307 -0.368 -2.763
O -0.585 -1.709 -3.124
S 0.207 1.147 -0.464
H 2.102 1.860 1.961
H 2.029 0.435 2.721
H -0.312 0.739 3.174
H -0.217 2.245 2.288
H -0.856 -1.403 1.830
H -1.061 -2.205 -0.687
H -1.066 0.307 -3.169
H 0.665 -0.052 -3.153
H -0.695 -1.744 -4.075

C#C[C@@]1(N)CC[C@@H](NC(=O)[C@@H]2CCCN2)C1:

1: C2-C3-N4-H18 57°; C6-C7-N8-C9 -98°; C7-N8-C9-O10 -2°; N8-C9-C11-C12 118°; hydrogen bond N8-H···N15 2.11 Å | 0.000
2: C2-C3-N4-H18 -56°; C6-C7-N8-C9 57°; C7-N8-C9-O10 -2°; N8-C9-C11-C12 148° | 0.086
3: C2-C3-N4-H18 -60°; C6-C7-N8-C9 -148°; C7-N8-C9-O10 5°; N8-C9-C11-C12 -78°; hydrogen bond N15-H···O10 2.21 Å | 0.090
4: C2-C3-N4-H18 55°; C6-C7-N8-C9 -157°; C7-N8-C9-O10 -1°; N8-C9-C11-C12 -84°; hydrogen bond N15-H···O10 2.14 Å | 0.096
5: C2-C3-N4-H18 -61°; C6-C7-N8-C9 -166°; C7-N8-C9-O10 9°; N8-C9-C11-C12 158° | 0.099

C#C[C@@]1(N)CC[C@H](NC(=O)[C@@H]2CCCN2)C1:

1: C2-C3-N4-H18 -59°; C6-C7-N8-C9 140°; C7-N8-C9-O10 -4°; N8-C9-C11-C12 128° | 0.000
2: C2-C3-N4-H18 63°; C6-C7-N8-C9 82°; C7-N8-C9-O10 4°; N8-C9-C11-C12 -79°; hydrogen bond N8-H···N4 2.20 Å; hydrogen bond N15-H···O10 2.20 Å | 0.059
3: C2-C3-N4-H18 -56°; C6-C7-N8-C9 77°; C7-N8-C9-O10 0°; N8-C9-C11-C12 122°; hydrogen bond N8-H···N15 2.13 Å | 0.084
4: C2-C3-N4-H18 59°; C6-C7-N8-C9 81°; C7-N8-C9-O10 1°; N8-C9-C11-C12 131°; hydrogen bond N8-H···N15 2.13 Å | 0.095
5: C2-C3-N4-H18 -57°; C6-C7-N8-C9 130°; C7-N8-C9-O10 -4°; N8-C9-C11-C12 144° | 0.102

C#C[C@@]1(N)CC[C@H](NC(=O)[C@H]2CCCN2)C1:

1: C2-C3-N4-H18 61°; C6-C7-N8-C9 124°; C7-N8-C9-O10 1°; N8-C9-C11-C12 87°; hydrogen bond N15-H···O10 2.14 Å | 0.000
2: C2-C3-N4-H18 58°; C6-C7-N8-C9 151°; C7-N8-C9-O10 -2°; N8-C9-C11-C12 -138°; hydrogen bond N8-H···N15 2.13 Å | 0.052
3: C2-C3-N4-H18 62°; C6-C7-N8-C9 103°; C7-N8-C9-O10 7°; N8-C9-C11-C12 -147° | 0.057
4: C2-C3-N4-H18 173°; C6-C7-N8-C9 142°; C7-N8-C9-O10 -1°; N8-C9-C11-C12 -134°; hydrogen bond N8-H···N15 2.12 Å | 0.123
5: C2-C3-N4-H18 60°; C6-C7-N8-C9 73°; C7-N8-C9-O10 3°; N8-C9-C11-C12 75°; hydrogen bond N15-H···O10 2.21 Å | 0.153

O=C(/C=C/CCO)OCF:

1: O1-C2-C3-C4 4°; C3-C4-C5-C6 110°; C4-C5-C6-O7 -66°; C5-C6-O7-H17 58°; O1-C2-O8-C9 -3° | 0.000
2: O1-C2-C3-C4 2°; C3-C4-C5-C6 126°; C4-C5-C6-O7 64°; C5-C6-O7-H17 -173°; O1-C2-O8-C9 4° | 0.028
3: O1-C2-C3-C4 0°; C3-C4-C5-C6 121°; C4-C5-C6-O7 176°; C5-C6-O7-H17 178°; O1-C2-O8-C9 3° | 0.034
4: O1-C2-C3-C4 180°; C3-C4-C5-C6 -121°; C4-C5-C6-O7 -63°; C5-C6-O7-H17 177°; O1-C2-O8-C9 -4° | 0.037
5: O1-C2-C3-C4 2°; C3-C4-C5-C6 118°; C4-C5-C6-O7 64°; C5-C6-O7-H17 -80°; O1-C2-O8-C9 4° | 0.041

19
O=C(/C=C/CCO)OCF conformer 1, 0.000 eV
O 1.901 1.072 -0.772
C 1.600 0.235 0.035
C 0.304 -0.462 0.133
C -0.645 -0.244 -0.780
C -1.998 -0.871 -0.760
C -3.071 0.163 -0.430
O -2.939 0.668 0.885
O 2.444 -0.200 1.017
C 3.733 0.344 0.985
F 4.494 -0.360 0.096
H 0.173 -1.162 0.947
H -0.431 0.470 -1.569
H -2.219 -1.298 -1.741
H -2.038 -1.671 -0.021
H -3.046 0.974 -1.165
H -4.054 -0.300 -0.474
H -2.064 1.054 0.970
H 3.708 1.381 0.666
H 4.147 0.206 1.977

19
O=C(/C=C/CCO)OCF conformer 2, 0.028 eV
O 2.269 0.514 0.057
C 1.331 0.856 0.724
C -0.019 0.268 0.713
C -0.293 -0.776 -0.072
C -1.633 -1.426 -0.160
C -2.136 -1.498 -1.591
O -1.250 -2.343 -2.309
O 1.392 1.880 1.632
C 2.608 2.566 1.680
F 2.610 3.543 0.724
H -0.759 0.719 1.359
H 0.498 -1.178 -0.694
H -1.563 -2.450 0.214
H -2.357 -0.892 0.455
H -2.159 -0.496 -2.029
H -3.152 -1.902 -1.601
H -1.484 -2.318 -3.237
H 2.658 3.039 2.654
H 3.439 1.896 1.481

19
O=C(/C=C/CCO)OCF conformer 3, 0.034 eV
O 2.346 0.068 -0.750
C 1.747 -0.504 0.120
C 0.284 -0.613 0.254
C -0.517 -0.047 -0.651
C -2.006 -0.084 -0.605
C -2.592 1.315 -0.554
O -4.003 1.181 -0.603
O 2.364 -1.168 1.144
C 3.759 -1.087 1.159
F 4.137 0.065 1.791
H -0.098 -1.161 1.104
H -0.048 0.486 -1.472
H -2.390 -0.571 -1.504
H -2.354 -0.654 0.255
H -2.276 1.816 0.365
H -2.226 1.900 -1.403
H -4.395 2.053 -0.545
H 4.158 -1.066 0.150
H 4.110 -1.929 1.745

19
O=C(/C=C/CCO)OCF conformer 4, 0.037 eV
O -1.086 -1.430 -2.619
C -0.784 -1.120 -1.497
C -0.574 0.265 -1.050
C -0.242 0.607 0.198
C -0.024 2.018 0.635
C 1.375 2.233 1.186
O 1.510 1.411 2.336
O -0.587 -2.033 -0.500
C -0.836 -3.362 -0.849
F -2.173 -3.620 -0.725
H -0.719 1.004 -1.826
H -0.107 -0.164 0.944
H -0.191 2.703 -0.197
H -0.735 2.267 1.425
H 1.507 3.286 1.443
H 2.117 1.965 0.429
H 2.402 1.497 2.673
H -0.549 -3.555 -1.877
H -0.303 -3.972 -0.128

COC(=O)[C@@H](CC=O)C[S@@](C)=O:

1: C1-O2-C3-O4 -1°; O2-C3-C5-C6 -155°; C3-C5-C6-C7 63°; C5-C6-C7-O8 1°; C3-C5-C9-S10 175° | 0.000
2: C1-O2-C3-O4 0°; O2-C3-C5-C6 49°; C3-C5-C6-C7 -174°; C5-C6-C7-O8 20°; C3-C5-C9-S10 -78° | 0.009
3: C1-O2-C3-O4 2°; O2-C3-C5-C6 153°; C3-C5-C6-C7 -65°; C5-C6-C7-O8 0°; C3-C5-C9-S10 155° | 0.017
4: C1-O2-C3-O4 1°; O2-C3-C5-C6 174°; C3-C5-C6-C7 -70°; C5-C6-C7-O8 -10°; C3-C5-C9-S10 -60° | 0.045
5: C1-O2-C3-O4 -10°; O2-C3-C5-C6 129°; C3-C5-C6-C7 -172°; C5-C6-C7-O8 2°; C3-C5-C9-S10 64° | 0.050